Effects of one substituent (computed, isolated molecules, 298.15 K, ±3 kJ/mol)

**Addition of methanol to the carbonyl group with CO**

| substituent | molecule | product | reaction enthalpy (kJ/mol) |
| --- | --- | --- | --- |
| nitro | CC(C)c1cccc(C(=O)C[N+](=O)[O-])c1 | COC(O)(C[N+](=O)[O-])c1cccc(C(C)C)c1 | -53.4 |
| mercapto | CC(C)c1cccc(C(=O)CS)c1 | COC(O)(CS)c1cccc(C(C)C)c1 | -48.4 |
| methoxy | COCC(=O)c1cccc(C(C)C)c1 | COCC(O)(OC)c1cccc(C(C)C)c1 | -43.6 |
| acetamido | CC(=O)NCC(=O)c1cccc(C(C)C)c1 | COC(O)(CNC(C)=O)c1cccc(C(C)C)c1 | -39.9 |
| trifluoromethyl | CC(C)c1cccc(C(=O)CC(F)(F)F)c1 | COC(O)(CC(F)(F)F)c1cccc(C(C)C)c1 | -36.8 |

**Bond dissociation enthalpy**

| substituent | molecule | product | bond dissociation enthalpy (kJ/mol) |
| --- | --- | --- | --- |
| bromo | N#CC(O)CC(=O)CBr | N#C[CH]O + [CH2]C(=O)CBr | 305.5 |
| methoxy | COCC(=O)CC(O)C#N | [CH2]C(=O)COC + N#C[CH]O | 306.8 |
| propargyl | C#CCCC(=O)CC(O)C#N | C#CCCC([CH2])=O + N#C[CH]O | 308.9 |
| H | CC(=O)CC(O)C#N | [CH2]C(C)=O + N#C[CH]O | 310.4 |
| 4-methoxyphenyl | COc1ccc(CC(=O)CC(O)C#N)cc1 | [CH2]C(=O)Cc1ccc(OC)cc1 + N#C[CH]O | 312.0 |

| substituent | molecule | product | bond dissociation enthalpy (kJ/mol) |
| --- | --- | --- | --- |
| vinyl | C#Cc1ccc(C=C)nn1 | C#Cc1c[c]c(C=C)nn1 + [H] | 461.5 |
| H | C#Cc1cccnn1 | C#Cc1c[c]cnn1 + [H] | 466.6 |
| acetamido | C#Cc1ccc(NC(C)=O)nn1 | C#Cc1c[c]c(NC(C)=O)nn1 + [H] | 472.5 |
| fluoro | C#Cc1ccc(F)nn1 | C#Cc1c[c]c(F)nn1 + [H] | 474.1 |
| methoxycarbonyl | C#Cc1ccc(C(=O)OC)nn1 | C#Cc1c[c]c(C(=O)OC)nn1 + [H] | 475.4 |